Calculated enthalpies of isomers of C12H19F2N3 (isolated molecules, 298.15 K, from a machine-learned potential, ±0.3 kcal/mol)

| isomer | relative enthalpy (kcal/mol) |
| --- | --- |
| N#CN1CC[C@@H]2CNCC[C@H]2[C@@H](C(F)F)CC1 | 0.0 |
| N#CN1CC[C@@H]2CNCC[C@@H]2[C@@H](C(F)F)CC1 | 0.9 |
| N#CN1CC[C@@H]2CNCC[C@H]2[C@H](C(F)F)CC1 | 5.0 |
| N#CN1CC[C@@H]2CNCC[C@@H]2[C@H](C(F)F)CC1 | 7.6 |